Computed enthalpies of isomers (isolated molecules, 298.15 K)

**C6H8N2O3 (±0.009 eV)**

{"isomer": "CC(=O)CC(=O)/N=C\\C(N)=O", "delta_h_relative_to_the_lowest_isomer_listed_ev": 0.091}
{"isomer": "CC(=O)CC(=O)/N=C/C(N)=O", "delta_h_relative_to_the_lowest_isomer_listed_ev": 0.000}

**C18H24N2OS (±0.04 eV)**

{"isomer": "O=C(N[C@H]1CC[C@H]2[C@@H]3CCCN[C@H]3S[C@H]2C1)c1ccccc1", "delta_h_relative_to_the_lowest_isomer_listed_ev": 0.498}
{"isomer": "O=C(Nc1ccccc1)N[C@H]1CC[C@@H]2S[C@H]3CCCC[C@H]3[C@H]12", "delta_h_relative_to_the_lowest_isomer_listed_ev": 0.000}

**C11H9N5O3 (±0.04 eV)**

{"isomer": "O=[N+]([O-])c1cc(CO)cc(/C=N/c2ccncn2)n1", "delta_h_relative_to_the_lowest_isomer_listed_ev": 1.762}
{"isomer": "COC(=O)c1cc(C(=O)Nc2cccnn2)cnn1", "delta_h_relative_to_the_lowest_isomer_listed_ev": 0.000}

**C12H22F2N2O3 (±0.013 eV)**

{"isomer": "COC(=O)[C@H]1CC[C@@H]([C@@](C)(CNN)CC(F)F)CO1", "delta_h_relative_to_the_lowest_isomer_listed_ev": 0.159}
{"isomer": "COC(=O)[C@H]1CC[C@@H]([C@](C)(CNN)CC(F)F)CO1", "delta_h_relative_to_the_lowest_isomer_listed_ev": 0.022}
{"isomer": "COC(=O)[C@H]1CC[C@H]([C@](C)(CNN)CC(F)F)CO1", "delta_h_relative_to_the_lowest_isomer_listed_ev": 0.020}
{"isomer": "COC(=O)[C@H]1CC[C@H]([C@@](C)(CNN)CC(F)F)CO1", "delta_h_relative_to_the_lowest_isomer_listed_ev": 0.000}

**C7H12O4 (±0.02 eV)**

{"isomer": "O[C@H]([C@H]1CO1)[C@H](O)C[C@@H]1CO1", "delta_h_relative_to_the_lowest_isomer_listed_ev": 2.601}
{"isomer": "O=C(CCCO)[C@H](O)[C@@H]1CO1", "delta_h_relative_to_the_lowest_isomer_listed_ev": 1.511}
{"isomer": "COC[C@H](O)C(=O)CC(C)=O", "delta_h_relative_to_the_lowest_isomer_listed_ev": 0.730}
{"isomer": "CC(=O)C[C@H](O)C(=O)CCO", "delta_h_relative_to_the_lowest_isomer_listed_ev": 0.170}
{"isomer": "CCCC(=O)[C@H](O)C(=O)OC", "delta_h_relative_to_the_lowest_isomer_listed_ev": 0.077}
{"isomer": "CC(=O)C[C@H](O)[C@@H](O)C(C)=O", "delta_h_relative_to_the_lowest_isomer_listed_ev": 0.000}

**C5H9N3O5 (±0.02 eV)**

{"isomer": "COC(=O)[C@H](N)C(=O)NC[N+](=O)[O-]", "delta_h_relative_to_the_lowest_isomer_listed_ev": 0.558}
{"isomer": "CC(=O)NCNC(=O)OC[N+](=O)[O-]", "delta_h_relative_to_the_lowest_isomer_listed_ev": 0.000}

**C7H10O2S3 (±0.02 eV)**

{"isomer": "C[S@](=O)CSSCc1ccco1", "delta_h_relative_to_the_lowest_isomer_listed_ev": 0.854}
{"isomer": "CS(=O)(=O)CSCc1cccs1", "delta_h_relative_to_the_lowest_isomer_listed_ev": 0.000}

**C13H16ClN3O3S (±0.013 eV)**

{"isomer": "CC(=O)[C@H]1[C@@H](Cl)[C@@H]1NS(=O)(=O)c1nncc2c1CCCC2", "delta_h_relative_to_the_lowest_isomer_listed_ev": 0.200}
{"isomer": "CC(=O)[C@H]1[C@@H](Cl)[C@H]1NS(=O)(=O)c1nncc2c1CCCC2", "delta_h_relative_to_the_lowest_isomer_listed_ev": 0.169}
{"isomer": "CC(=O)[C@H]1[C@H](Cl)[C@@H]1NS(=O)(=O)c1nncc2c1CCCC2", "delta_h_relative_to_the_lowest_isomer_listed_ev": 0.114}
{"isomer": "CC(=O)[C@H]1[C@H](Cl)[C@H]1NS(=O)(=O)c1nncc2c1CCCC2", "delta_h_relative_to_the_lowest_isomer_listed_ev": 0.000}